# Computed isomers (isolated molecules, 298.15 K, ±0.011 eV)

## C10H13F2N5O2

isomer	ΔH relative to the lowest isomer listed (eV)
C[C@@]1(/N=N/c2nnno2)C[C@H]2CC(F)(F)OC[C@H]2C1	0.000
C[C@@]1(/N=N/c2nnno2)C[C@@H]2COC(F)(F)C[C@H]2C1	0.068

## C18H25N3O3

isomer	ΔH relative to the lowest isomer listed (eV)
CC(=O)N[C@@]12C[C@@](CN)(CCc3cccnc3)O[C@@H]1CC[C@@H]2C=O	0.000
CC(=O)N[C@@]12C[C@@](CN)(CCc3cccnc3)O[C@@H]1CC[C@H]2C=O	0.043
CC(=O)N[C@@]12C[C@](CN)(CCc3cccnc3)O[C@@H]1CC[C@H]2C=O	0.052
CC(=O)N[C@@]12C[C@@](CN)(CCc3cccnc3)O[C@H]1CC[C@@H]2C=O	0.499

## C12H14OS

isomer	ΔH relative to the lowest isomer listed (eV)
C=C[C@@H](O/C=C\C1CC1)c1cccs1	0.000
C=C[C@@H](O/C=C/C1CC1)c1cccs1	0.033

## C9H11ClO2S

isomer	ΔH relative to the lowest isomer listed (eV)
C[S@@](=O)[C@@H](Cl)COc1ccccc1	0.000
C[S@@](=O)[C@H](Cl)COc1ccccc1	0.013